**Vibrations of ON[C@@]12N[C@@H](Cl)C[C@H]1C[C@H]1C[C@H](F)CCCC[C@@H]12, C13H22ClFN2O (calculated, gas phase, harmonic)**

Harmonic vibrations (cm^-1): 46, 76, 81, 110, 129, 145, 149, 185, 208, 235, 260, 276, 289, 312, 317, 339, 349, 371, 412, 423, 436, 457, 492, 533, 539, 570, 593, 618, 678, 721, 757, 764, 798, 830, 846, 870, 891, 911, 929, 949, 966, 971, 985, 996, 1016, 1033, 1042, 1072, 1092, 1099, 1108, 1121, 1126, 1136, 1145, 1171, 1172, 1183, 1200, 1215, 1249, 1255, 1262, 1274, 1282, 1291, 1300, 1304, 1318, 1324, 1339, 1344, 1353, 1355, 1365, 1373, 1378, 1384, 1392, 1407, 1419, 1429, 1434, 1434, 1486, 1487, 1494, 1499, 1501, 1504, 1520, 1521, 3016, 3024, 3026, 3028, 3034, 3046, 3055, 3062, 3064, 3065, 3072, 3076, 3078, 3080, 3085, 3098, 3118, 3124, 3138, 3468, 3563, 3836
Zero-point energy: 220.4 kcal/mol
Entropy at 298.15 K (vibrations below 60 cm^-1 counted as 60): 536.5 J/(mol K)
Rotational constants (GHz): 0.807, 0.210, 0.202